Calculated isomers (gas phase, 298.15 K)

C13H17O2P (±0.3 kcal/mol)

isomer: ΔH relative to the lowest isomer listed (kcal/mol)
C=C[C@@H](O/C=C\Oc1ccccc1)P(C)C: 0.0
C=C[C@@H](O/C=C/Oc1ccccc1)P(C)C: 2.0

C6H11NOS (±0.19 kcal/mol)

CSCC(=O)/C=C/CN: 0.0
CSCC(=O)/C=C\CN: 2.1

C12H15BN4O5 (±0.9 kcal/mol)

OCCOB(O)c1cc(Cc2cn[nH]c2)nc(O)c1/C=N/O: 0.0
ONc1cc(B(O)O)ccc1OCNN/C=C\c1cnoc1: 60.5

C7H6F6O (±0.2 kcal/mol)

C=CO[C@@H](/C=C/C(F)(F)F)C(F)(F)F: 0.0
C=CO[C@@H](/C=C\C(F)(F)F)C(F)(F)F: 2.7

C14H24O2S (±0.3 kcal/mol)

C1CC[C@@]2(O[C@@H]3CCSC3)CCCOC[C@H]2C1: 0.0
C1CC[C@@]2(O[C@H]3CCSC3)CCCOC[C@@H]2C1: 1.0
C1CC[C@@]2(O[C@@H]3CCSC3)CCCOC[C@@H]2C1: 1.0
C1CC[C@@]2(O[C@H]3CCSC3)CCCOC[C@H]2C1: 2.0

C10H12FP (±0.2 kcal/mol)

CP(C)/C=C/c1cccc(F)c1: 0.0
CP(C)/C=C\c1cccc(F)c1: 2.4